Computed tautomers (isolated molecules, 298.15 K, ±0.6 kcal/mol)

tautomer A: tautomer B; ΔH (A to B) (kcal/mol); ΔG (A to B) (kcal/mol)
CC(=O)NCS(=O)(=O)NCS(C)(=O)=O: C=C(O)NCS(=O)(=O)NCS(C)(=O)=O; 25.9; 27.6
CC(=O)NCS(=O)(=O)NCS(C)(=O)=O: CC(O)=NCS(=O)(=O)NCS(C)(=O)=O; 13.0; 13.4
CC(=O)NCS(=O)(=O)NCc1ccccc1: CC(O)=NCS(=O)(=O)NCc1ccccc1; 14.2; 14.4
CC(=O)NCS(=O)(=O)NCc1ccccc1: C=C(O)NCS(=O)(=O)NCc1ccccc1; 26.6; 27.6
CC(=O)OCNS(=O)(=O)CC#N: C=C(O)OCNS(=O)(=O)CC#N; 27.9; 28.7
CC(=O)OCNS(=O)(=O)CC(=O)O: CC(=O)OCNS(=O)(=O)C=C(O)O; 14.8; 15.3
CC(=O)OCNS(=O)(=O)CC(=O)O: C=C(O)OCNS(=O)(=O)CC(=O)O; 28.4; 28.4
CC(=O)OCNS(=O)(=O)CC(=O)O: C=C(O)OCNS(=O)(=O)C=C(O)O; 45.4; 45.9
CC(=O)OCNS(=O)(=O)CC(C)(C)C: C=C(O)OCNS(=O)(=O)CC(C)(C)C; 27.1; 27.7
CC(=O)OCNS(=O)(=O)CC(C)C: C=C(O)OCNS(=O)(=O)CC(C)C; 27.5; 28.1